Computed geometry and vibrations of C[S@](=O)[C@H]1C[N@]1Br, C3H6BrNOS (isolated molecules, Å, at the energy minimum):

13
C[S@](=O)[C@H]1C[N@]1Br C3H6BrNOS
C 0.3704 -0.7916 -1.8157
H 0.6861 0.2331 -2.0043
Br -0.9747 2.7744 0.1295
C 0.0618 0.7651 1.8260
H -0.7359 1.1475 2.4455
H 0.9798 0.4917 2.3273
H -0.6974 -0.9190 -1.9841
H 0.9335 -1.4842 -2.4355
C -0.3215 0.0863 0.5742
H -1.3712 -0.0346 0.3341
S 0.7291 -1.2022 -0.1059
N 0.2887 1.4174 0.5200
O 0.0512 -2.4839 0.1888

Frequencies (harmonic, cm-1): 60, 90, 170, 220, 240, 286, 315, 379, 402, 573, 688, 724, 854, 911, 943, 955, 1016, 1066, 1116, 1125, 1136, 1217, 1319, 1332, 1456, 1473, 1489, 3044, 3136, 3152, 3159, 3160, 3238
Zero-point energy: 57.8 kcal/mol
Entropy at 298.15 K (vibrations below 60 cm^-1 counted as 60): 387.0 J/(mol K)
Rotational constants (GHz): 3.828, 0.671, 0.606